# Bond dissociation enthalpies (computed, gas phase, 298.15 K, some bonds left out, from a machine-learned potential, ±0.7 kcal/mol)

## CNC(=O)c1c(Cl)cccc1CC(=O)c1cc(N)ncn1

| bond | radicals formed | bond dissociation enthalpy (kcal/mol) |
| --- | --- | --- |
| C-N | [CH3] + [NH]C(=O)c1c(Cl)cccc1CC(=O)c1cc(N)ncn1 | 95.8 |
| C-N | C[NH] + Nc1cc(C(=O)Cc2cccc(Cl)c2[C]=O)ncn1 | 96.7 |
| C-C | CN[C]=O + Nc1cc(C(=O)Cc2[c]c(Cl)ccc2)ncn1 | 101.7 |
| C-Cl | CNC(=O)c1[c]cccc1CC(=O)c1cc(N)ncn1 + [Cl] | 93.3 |
| C-C | CNC(=O)c1[c]cccc1Cl + [CH2]C(=O)c1cc(N)ncn1 | 98.0 |
| C-C | [CH2]c1cccc(Cl)c1C(=O)NC + Nc1cc([C]=O)ncn1 | 78.2 |
| C-C | CNC(=O)c1c(Cl)cccc1C[C]=O + Nc1c[c]ncn1 | 94.5 |
| C-N | CNC(=O)c1c(Cl)cccc1CC(=O)c1c[c]ncn1 + [NH2] | 108.4 |
| C-H | [CH2]NC(=O)c1c(Cl)cccc1CC(=O)c1cc(N)ncn1 + [H] | 93.2 |
| N-H | C[N]C(=O)c1c(Cl)cccc1CC(=O)c1cc(N)ncn1 + [H] | 107.7 |
| C-H | CNC(=O)c1c(Cl)[c]ccc1CC(=O)c1cc(N)ncn1 + [H] | 114.6 |
| C-H | CNC(=O)c1c(Cl)c[c]cc1CC(=O)c1cc(N)ncn1 + [H] | 113.0 |
| C-H | CNC(=O)c1c(CC(=O)c2cc(N)ncn2)[c]ccc1Cl + [H] | 113.3 |
| C-H | CNC(=O)c1c(Cl)cccc1[CH]C(=O)c1cc(N)ncn1 + [H] | 88.7 |
| C-H | CNC(=O)c1c(Cl)cccc1CC(=O)c1[c]c(N)ncn1 + [H] | 115.6 |
| N-H | CNC(=O)c1c(Cl)cccc1CC(=O)c1cc([NH])ncn1 + [H] | 101.5 |
| C-H | CNC(=O)c1c(Cl)cccc1CC(=O)c1cc(N)n[c]n1 + [H] | 108.5 |

## CNC(=O)n1nc(F)c(CC(OC(=O)n2cnnc2)OC(C)C)n1

| bond | radicals formed | bond dissociation enthalpy (kcal/mol) |
| --- | --- | --- |
| C-N | [CH3] + CC(C)OC(Cc1nn(C([NH])=O)nc1F)OC(=O)n1cnnc1 | 101.3 |
| C-N | C[NH] + CC(C)OC(Cc1nn([C]=O)nc1F)OC(=O)n1cnnc1 | 106.7 |
| C-N | CN[C]=O + CC(C)OC(CC1=N[N]N=C1F)OC(=O)n1cnnc1 | 96.5 |
| C-F | CNC(=O)n1n[c]c(CC(OC(=O)n2cnnc2)OC(C)C)n1 + [F] | 129.3 |
| C-C | CNC(=O)n1n[c]c(F)n1 + [CH2]C(OC(=O)n1cnnc1)OC(C)C | 117.3 |
| C-C | [CH2]c1nn(C(=O)NC)nc1F + CC(C)O[CH]OC(=O)n1cnnc1 | 84.6 |
| C-O | CNC(=O)n1nc(F)c(C[CH]OC(C)C)n1 + [O]C(=O)n1cnnc1 | 97.8 |
| C-O | CNC(=O)n1nc(F)c(CC([O])OC(C)C)n1 + O=[C]n1cnnc1 | 104.0 |
| C-N | CNC(=O)n1nc(F)c(CC(O[C]=O)OC(C)C)n1 + C1=NN=C[N]1 | 96.9 |
| C-O | CNC(=O)n1nc(F)c(C[CH]OC(=O)n2cnnc2)n1 + CC(C)[O] | 96.2 |
| C-O | CNC(=O)n1nc(F)c(CC([O])OC(=O)n2cnnc2)n1 + C[CH]C | 88.3 |
| C-C | C[CH]OC(Cc1nn(C(=O)NC)nc1F)OC(=O)n1cnnc1 + [CH3] | 88.4 |
| C-H | [CH2]NC(=O)n1nc(F)c(CC(OC(=O)n2cnnc2)OC(C)C)n1 + [H] | 96.7 |
| N-H | C[N]C(=O)n1nc(F)c(CC(OC(=O)n2cnnc2)OC(C)C)n1 + [H] | 109.9 |
| C-H | CNC(=O)n1nc(F)c([CH]C(OC(=O)n2cnnc2)OC(C)C)n1 + [H] | 95.9 |
| C-H | CNC(=O)n1nc(F)c(C[C](OC(=O)n2cnnc2)OC(C)C)n1 + [H] | 99.3 |
| C-H | CNC(=O)n1nc(F)c(CC(OC(=O)n2[c]nnc2)OC(C)C)n1 + [H] | 120.4 |
| C-H | CNC(=O)n1nc(F)c(CC(O[C](C)C)OC(=O)n2cnnc2)n1 + [H] | 98.3 |
| C-H | [CH2]C(C)OC(Cc1nn(C(=O)NC)nc1F)OC(=O)n1cnnc1 + [H] | 102.9 |

## CNC(Br)(SC)c1nsnc1C(=O)OCC=NO

| bond | radicals formed | bond dissociation enthalpy (kcal/mol) |
| --- | --- | --- |
| C-N | [CH3] + CSC([NH])(Br)c1nsnc1C(=O)OCC=NO | 87.7 |
| C-N | C[NH] + CS[C](Br)c1nsnc1C(=O)OCC=NO | 76.6 |
| C-Br | CN[C](SC)c1nsnc1C(=O)OCC=NO + [Br] | 50.7 |
| C-S | CN[C](Br)c1nsnc1C(=O)OCC=NO + C[S] | 58.0 |
| C-C | CN[C](Br)SC + O=C(OCC=NO)c1[c]nsn1 | 96.9 |
| C-C | CNC(Br)(SC)c1[c]nsn1 + O=[C]OCC=NO | 102.7 |
| C-O | CNC(Br)(SC)c1nsnc1[C]=O + [O]CC=NO | 99.0 |
| C-O | CNC(Br)(SC)c1nsnc1C([O])=O + [CH2]C=NO | 75.4 |
| C-C | [CH2]OC(=O)c1nsnc1C(Br)(NC)SC + [CH]=NO | 95.1 |
| N-O | CNC(Br)(SC)c1nsnc1C(=O)OCC=[N] + [OH] | 62.7 |
| C-H | [CH2]NC(Br)(SC)c1nsnc1C(=O)OCC=NO + [H] | 94.8 |
| N-H | C[N]C(Br)(SC)c1nsnc1C(=O)OCC=NO + [H] | 99.4 |
| C-H | [CH2]SC(Br)(NC)c1nsnc1C(=O)OCC=NO + [H] | 95.9 |
| C-H | CNC(Br)(SC)c1nsnc1C(=O)O[CH]C=NO + [H] | 85.7 |
| C-H | CNC(Br)(SC)c1nsnc1C(=O)OC[C]=NO + [H] | 106.5 |
| O-H | CNC(Br)(SC)c1nsnc1C(=O)OCC=N[O] + [H] | 85.1 |

## CNC(C(C)(c1cn[nH]n1)C(N)C(C)C)S(C)(=O)=O

| bond | radicals formed | bond dissociation enthalpy (kcal/mol) |
| --- | --- | --- |
| C-N | [CH3] + CC(C)C(N)C(C)(c1cn[nH]n1)C([NH])S(C)(=O)=O | 82.4 |
| C-N | C[NH] + CC(C)C(N)C(C)([CH]S(C)(=O)=O)c1cn[nH]n1 | 82.5 |
| C-C | CN[CH]S(C)(=O)=O + C[C](c1cn[nH]n1)C(N)C(C)C | 62.4 |
| C-C | CNC([C](c1cn[nH]n1)C(N)C(C)C)S(C)(=O)=O + [CH3] | 74.3 |
| C-C | CNC([C](C)C(N)C(C)C)S(C)(=O)=O + [c]1cn[nH]n1 | 101.0 |
| C-C | CNC([C](C)c1cn[nH]n1)S(C)(=O)=O + CC(C)[CH]N | 65.6 |
| C-N | CNC(C(C)([CH]C(C)C)c1cn[nH]n1)S(C)(=O)=O + [NH2] | 85.1 |
| C-C | CNC(C(C)([CH]N)c1cn[nH]n1)S(C)(=O)=O + C[CH]C | 77.4 |
| C-C | C[CH]C(N)C(C)(c1cn[nH]n1)C(NC)S(C)(=O)=O + [CH3] | 86.5 |
| C-S | CN[CH]C(C)(c1cn[nH]n1)C(N)C(C)C + C[S](=O)=O | 63.1 |
| C-S | CNC([S](=O)=O)C(C)(c1cn[nH]n1)C(N)C(C)C + [CH3] | 64.3 |
| C-H | [CH2]NC(C(C)(c1cn[nH]n1)C(N)C(C)C)S(C)(=O)=O + [H] | 93.0 |
| N-H | C[N]C(C(C)(c1cn[nH]n1)C(N)C(C)C)S(C)(=O)=O + [H] | 96.8 |
| C-H | CN[C](C(C)(c1cn[nH]n1)C(N)C(C)C)S(C)(=O)=O + [H] | 88.6 |
| C-H | [CH2]C(c1cn[nH]n1)(C(N)C(C)C)C(NC)S(C)(=O)=O + [H] | 100.5 |
| C-H | CNC(C(C)(c1[c]n[nH]n1)C(N)C(C)C)S(C)(=O)=O + [H] | 119.5 |
| N-H | CNC(C(C)(C1=N[N]N=C1)C(N)C(C)C)S(C)(=O)=O + [H] | 104.7 |
| C-H | CNC(C(C)([C](N)C(C)C)c1cn[nH]n1)S(C)(=O)=O + [H] | 91.6 |
| N-H | CNC(C(C)(c1cn[nH]n1)C([NH])C(C)C)S(C)(=O)=O + [H] | 101.0 |
| C-H | CNC(C(C)(c1cn[nH]n1)C(N)[C](C)C)S(C)(=O)=O + [H] | 95.3 |
| C-H | [CH2]C(C)C(N)C(C)(c1cn[nH]n1)C(NC)S(C)(=O)=O + [H] | 100.8 |
| C-H | [CH2]S(=O)(=O)C(NC)C(C)(c1cn[nH]n1)C(N)C(C)C + [H] | 104.2 |

## CNC(C(N)=O)C(C)(C)c1n[nH]cc1NC(=O)Nc1ccncn1

| bond | radicals formed | bond dissociation enthalpy (kcal/mol) |
| --- | --- | --- |
| C-N | [CH3] + CC(C)(c1n[nH]cc1NC(=O)Nc1ccncn1)C([NH])C(N)=O | 81.7 |
| C-N | C[NH] + CC(C)([CH]C(N)=O)c1n[nH]cc1NC(=O)Nc1ccncn1 | 77.8 |
| C-C | CN[CH]C(C)(C)c1n[nH]cc1NC(=O)Nc1ccncn1 + N[C]=O | 80.7 |
| C-N | CNC([C]=O)C(C)(C)c1n[nH]cc1NC(=O)Nc1ccncn1 + [NH2] | 99.7 |
| C-C | CN[CH]C(N)=O + C[C](C)c1n[nH]cc1NC(=O)Nc1ccncn1 | 64.8 |
| C-C | CNC([C](C)c1n[nH]cc1NC(=O)Nc1ccncn1)C(N)=O + [CH3] | 75.3 |
| C-C | CNC([C](C)C)C(N)=O + O=C(Nc1[c]n[nH]c1)Nc1ccncn1 | 106.0 |
| C-N | CNC(C(N)=O)C(C)(C)c1n[nH]cc1[NH] + O=[C]Nc1ccncn1 | 87.2 |
| C-N | CNC(C(N)=O)C(C)(C)c1n[nH]cc1N[C]=O + [NH]c1ccncn1 | 93.4 |
| C-N | CNC(C(N)=O)C(C)(C)c1n[nH]cc1NC([NH])=O + [c]1ccncn1 | 108.3 |
| C-H | [CH2]NC(C(N)=O)C(C)(C)c1n[nH]cc1NC(=O)Nc1ccncn1 + [H] | 93.1 |
| N-H | C[N]C(C(N)=O)C(C)(C)c1n[nH]cc1NC(=O)Nc1ccncn1 + [H] | 94.3 |
| C-H | CN[C](C(N)=O)C(C)(C)c1n[nH]cc1NC(=O)Nc1ccncn1 + [H] | 87.9 |
| N-H | CNC(C([NH])=O)C(C)(C)c1n[nH]cc1NC(=O)Nc1ccncn1 + [H] | 111.5 |
| C-H | [CH2]C(C)(c1n[nH]cc1NC(=O)Nc1ccncn1)C(NC)C(N)=O + [H] | 102.0 |
| N-H | CNC(C(N)=O)C(C)(C)C1=N[N]C=C1NC(=O)Nc1ccncn1 + [H] | 97.2 |
| C-H | CNC(C(N)=O)C(C)(C)c1n[nH][c]c1NC(=O)Nc1ccncn1 + [H] | 120.7 |
| N-H | CNC(C(N)=O)C(C)(C)c1n[nH]cc1[N]C(=O)Nc1ccncn1 + [H] | 91.7 |
| N-H | CNC(C(N)=O)C(C)(C)c1n[nH]cc1NC(=O)[N]c1ccncn1 + [H] | 106.2 |
| C-H | CNC(C(N)=O)C(C)(C)c1n[nH]cc1NC(=O)Nc1[c]cncn1 + [H] | 114.7 |
| C-H | CNC(C(N)=O)C(C)(C)c1n[nH]cc1NC(=O)Nc1c[c]ncn1 + [H] | 107.9 |
| C-H | CNC(C(N)=O)C(C)(C)c1n[nH]cc1NC(=O)Nc1ccn[c]n1 + [H] | 109.5 |

## CNC(C(N)=O)P(C)c1cccc(P(C)C)c1

| bond | radicals formed | bond dissociation enthalpy (kcal/mol) |
| --- | --- | --- |
| C-N | [CH3] + CP(C)c1cccc(P(C)C([NH])C(N)=O)c1 | 80.1 |
| C-N | C[NH] + CP(C)c1cccc(P(C)[CH]C(N)=O)c1 | 78.4 |
| C-C | CN[CH]P(C)c1cccc(P(C)C)c1 + N[C]=O | 78.9 |
| C-N | CNC([C]=O)P(C)c1cccc(P(C)C)c1 + [NH2] | 101.4 |
| C-P | CN[CH]C(N)=O + C[P]c1cccc(P(C)C)c1 | 58.3 |
| C-P | CNC([P]c1cccc(P(C)C)c1)C(N)=O + [CH3] | 74.8 |
| C-P | CNC([P]C)C(N)=O + CP(C)c1c[c]ccc1 | 87.4 |
| C-P | CNC(C(N)=O)P(C)c1c[c]ccc1 + C[P]C | 85.9 |
| C-P | CNC(C(N)=O)P(C)c1cccc([P]C)c1 + [CH3] | 70.2 |
| C-H | [CH2]NC(C(N)=O)P(C)c1cccc(P(C)C)c1 + [H] | 94.2 |
| N-H | C[N]C(C(N)=O)P(C)c1cccc(P(C)C)c1 + [H] | 92.6 |
| C-H | CN[C](C(N)=O)P(C)c1cccc(P(C)C)c1 + [H] | 87.7 |
| N-H | CNC(C([NH])=O)P(C)c1cccc(P(C)C)c1 + [H] | 114.4 |
| C-H | [CH2]P(c1cccc(P(C)C)c1)C(NC)C(N)=O + [H] | 98.4 |
| C-H | CNC(C(N)=O)P(C)c1[c]ccc(P(C)C)c1 + [H] | 112.7 |
| C-H | CNC(C(N)=O)P(C)c1c[c]cc(P(C)C)c1 + [H] | 112.0 |
| C-H | CNC(C(N)=O)P(C)c1cc[c]c(P(C)C)c1 + [H] | 111.5 |
| C-H | [CH2]P(C)c1cccc(P(C)C(NC)C(N)=O)c1 + [H] | 97.3 |
| C-H | CNC(C(N)=O)P(C)c1[c]c(P(C)C)ccc1 + [H] | 110.6 |

## CNC(C)(C)C1CC1(Br)C(C)COC(=O)C1(C(F)(F)F)CC1

| bond | radicals formed | bond dissociation enthalpy (kcal/mol) |
| --- | --- | --- |
| C-N | [CH3] + CC(COC(=O)C1(C(F)(F)F)CC1)C1(Br)CC1C(C)(C)[NH] | 81.3 |
| C-N | C[NH] + C[C](C)C1CC1(Br)C(C)COC(=O)C1(C(F)(F)F)CC1 | 77.6 |
| C-C | CN[C](C)C1CC1(Br)C(C)COC(=O)C1(C(F)(F)F)CC1 + [CH3] | 78.7 |
| C-C | CN[C](C)C + CC(COC(=O)C1(C(F)(F)F)CC1)C1(Br)[CH]C1 | 87.9 |
| C-Br | CNC(C)(C)C1C[C]1C(C)COC(=O)C1(C(F)(F)F)CC1 + [Br] | 75.0 |
| C-C | CNC(C)(C)C1C[C]1Br + C[CH]COC(=O)C1(C(F)(F)F)CC1 | 94.7 |
| C-C | CNC(C)(C)C1CC1(Br)[CH]COC(=O)C1(C(F)(F)F)CC1 + [CH3] | 88.6 |
| C-C | C[CH]C1(Br)CC1C(C)(C)NC + [CH2]OC(=O)C1(C(F)(F)F)CC1 | 88.5 |
| C-O | [CH2]C(C)C1(Br)CC1C(C)(C)NC + [O]C(=O)C1(C(F)(F)F)CC1 | 92.9 |
| C-O | CNC(C)(C)C1CC1(Br)C(C)C[O] + O=[C]C1(C(F)(F)F)CC1 | 100.7 |
| C-C | CNC(C)(C)C1CC1(Br)C(C)CO[C]=O + FC(F)(F)[C]1CC1 | 103.7 |
| C-C | CNC(C)(C)C1CC1(Br)C(C)COC(=O)[C]1CC1 + F[C](F)F | 106.1 |
| C-F | CNC(C)(C)C1CC1(Br)C(C)COC(=O)C1([C](F)F)CC1 + [F] | 126.4 |
| C-H | [CH2]NC(C)(C)C1CC1(Br)C(C)COC(=O)C1(C(F)(F)F)CC1 + [H] | 92.6 |
| N-H | C[N]C(C)(C)C1CC1(Br)C(C)COC(=O)C1(C(F)(F)F)CC1 + [H] | 93.7 |
| C-H | [CH2]C(C)(NC)C1CC1(Br)C(C)COC(=O)C1(C(F)(F)F)CC1 + [H] | 102.3 |
| C-H | CNC(C)(C)[C]1CC1(Br)C(C)COC(=O)C1(C(F)(F)F)CC1 + [H] | 102.0 |
| C-H | CNC(C)(C)C1[CH]C1(Br)C(C)COC(=O)C1(C(F)(F)F)CC1 + [H] | 107.4 |
| C-H | CNC(C)(C)C1CC1(Br)[C](C)COC(=O)C1(C(F)(F)F)CC1 + [H] | 95.3 |
| C-H | [CH2]C(COC(=O)C1(C(F)(F)F)CC1)C1(Br)CC1C(C)(C)NC + [H] | 103.0 |
| C-H | CNC(C)(C)C1CC1(Br)C(C)[CH]OC(=O)C1(C(F)(F)F)CC1 + [H] | 99.4 |
| C-H | CNC(C)(C)C1CC1(Br)C(C)COC(=O)C1(C(F)(F)F)[CH]C1 + [H] | 111.6 |

## CNC(C)(C)c1c(C)ccc2c1C(C#N)C(C(C)=O)C2

| bond | radicals formed | bond dissociation enthalpy (kcal/mol) |
| --- | --- | --- |
| C-N | [CH3] + CC(=O)C1Cc2ccc(C)c(C(C)(C)[NH])c2C1C#N | 80.2 |
| C-N | C[NH] + C[C](C)c1c(C)ccc2c1C(C#N)C(C(C)=O)C2 | 69.7 |
| C-C | CN[C](C)c1c(C)ccc2c1C(C#N)C(C(C)=O)C2 + [CH3] | 67.7 |
| C-C | CN[C](C)C + CC(=O)C1Cc2ccc(C)[c]c2C1C#N | 87.3 |
| C-C | CNC(C)(C)c1[c]ccc2c1C(C#N)C(C(C)=O)C2 + [CH3] | 93.9 |
| C-C | CNC(C)(C)c1c(C)ccc2c1[CH]C(C(C)=O)C2 + [C]#N | 107.9 |
| C-C | CNC(C)(C)c1c(C)ccc2c1C(C#N)[CH]C2 + C[C]=O | 84.2 |
| C-C | CNC(C)(C)c1c(C)ccc2c1C(C#N)C([C]=O)C2 + [CH3] | 85.0 |
| C-H | [CH2]NC(C)(C)c1c(C)ccc2c1C(C#N)C(C(C)=O)C2 + [H] | 95.8 |
| N-H | C[N]C(C)(C)c1c(C)ccc2c1C(C#N)C(C(C)=O)C2 + [H] | 95.0 |
| C-H | [CH2]C(C)(NC)c1c(C)ccc2c1C(C#N)C(C(C)=O)C2 + [H] | 99.7 |
| C-H | [CH2]c1ccc2c(c1C(C)(C)NC)C(C#N)C(C(C)=O)C2 + [H] | 90.6 |
| C-H | CNC(C)(C)c1c(C)[c]cc2c1C(C#N)C(C(C)=O)C2 + [H] | 111.8 |
| C-H | CNC(C)(C)c1c(C)c[c]c2c1C(C#N)C(C(C)=O)C2 + [H] | 113.0 |
| C-H | CNC(C)(C)c1c(C)ccc2c1[C](C#N)C(C(C)=O)C2 + [H] | 82.6 |
| C-H | CNC(C)(C)c1c(C)ccc2c1C(C#N)[C](C(C)=O)C2 + [H] | 90.8 |
| C-H | [CH2]C(=O)C1Cc2ccc(C)c(C(C)(C)NC)c2C1C#N + [H] | 96.0 |
| C-H | CNC(C)(C)c1c(C)ccc2c1C(C#N)C(C(C)=O)[CH]2 + [H] | 88.5 |